**Dissociation curves, computed (isolated molecules, molecules kept rigid in the shapes that they have in contact, zero with the same shapes far apart, ±0.4 kJ/mol)**

N/C=C/C(F)F and COC, H···O:

distance (Å)  energy (kJ/mol)
1.61          -11.0
1.81          -24.8
2.01          -27.8
2.21          -26.2
2.41          -23.1
2.71          -18.0
3.01          -13.8
3.51          -8.8
4.01          -5.8
5.01          -2.8
6.01          -1.5
8.01          -0.6

OC[C@@H]1C=N1 and CO, H···O:

distance (Å)  energy (kJ/mol)
1.46          -7.8
1.66          -28.4
1.86          -32.8
2.06          -30.6
2.26          -26.1
2.56          -19.2
2.86          -13.7
3.36          -7.7
3.86          -4.4
4.86          -1.5
5.86          -0.5
7.86          -0.1

NCCF and C#N, N···H:

distance (Å)  energy (kJ/mol)
1.68          -13.5
1.88          -25.2
2.08          -27.9
2.28          -26.4
2.48          -23.3
2.78          -18.2
3.08          -13.8
3.58          -8.6
4.08          -5.5
5.08          -2.5
6.08          -1.3
8.08          -0.5

C=CC[C@@H](O)Cl and C#N, O···H:

distance (Å)  energy (kJ/mol)
1.72          -9.2
1.92          -17.9
2.12          -19.8
2.32          -18.8
2.52          -16.8
2.82          -13.5
3.12          -10.8
3.62          -7.5
4.12          -5.4
5.12          -3.0
6.12          -1.8
8.12          -0.9

Oc1ccccc1 and NO, H···O:

distance (Å)  energy (kJ/mol)
1.46          -4.5
1.66          -25.6
1.86          -30.1
2.06          -27.9
2.26          -23.6
2.56          -17.1
2.86          -12.1
3.36          -6.9
3.86          -4.1
4.86          -1.6
5.86          -0.8
7.86          -0.3

BCCC#N and F, N···H:

distance (Å)  energy (kJ/mol)
1.40          -10.9
1.60          -34.3
1.80          -39.1
2.00          -36.6
2.20          -31.8
2.50          -24.4
2.80          -18.5
3.30          -12.0
3.80          -8.1
4.80          -4.2
5.80          -2.5
7.80          -1.2